**Computed bond lengths and angles (gas phase, atoms numbered as in the SMILES, hydrogens last)**

CC(=O)O[C@H](COC(F)(F)F)C1CC1:

bond: length (Å)
C1-C2: 1.498
C2=O3: 1.203
C2-O4: 1.350
O4-C5: 1.438
C5-C6: 1.506
C6-O7: 1.435
O7-C8: 1.336
C8-F9: 1.339
C8-F10: 1.340
C8-F11: 1.320
C5-C12: 1.497
C12-C13: 1.504
C13-C14: 1.501
C14-C12: 1.502

angle: value (degrees)
C1-C2-O3: 125.6
C1-C2-O4: 110.4
O3-C2-O4: 124.0
C2-O4-C5: 116.8
O4-C5-C6: 106.2
O4-C5-C12: 110.5
C6-C5-C12: 111.4
C5-C6-O7: 107.2
C6-O7-C8: 115.1
O7-C8-F9: 112.7
O7-C8-F10: 112.6
O7-C8-F11: 108.5
F9-C8-F10: 106.4
F9-C8-F11: 108.3

CN(CCCO)c1c(CC[N+](=O)[O-])cc(C(C)(C)C)c2nonc12:

bond: length (Å)
C1-N2: 1.457
N2-C3: 1.462
C3-C4: 1.526
C4-C5: 1.513
C5-O6: 1.427
N2-C7: 1.409
C7:C8: 1.374
C8-C9: 1.504
C9-C10: 1.528
C10-N11: 1.498
N11=O12: 1.224
N11-O13: 1.220
C8:C14: 1.444
C14:C15: 1.363
C15-C16: 1.517
C16-C17: 1.533
C16-C18: 1.526
C16-C19: 1.534
C15:C20: 1.435
C20:N21: 1.317
N21:O22: 1.363
O22:N23: 1.363
N23:C24: 1.317
C24:C7: 1.439
C24:C20: 1.430

angle: value (degrees)
C1-N2-C3: 113.3
C1-N2-C7: 117.0
C3-N2-C7: 115.4
N2-C3-C4: 114.9
C3-C4-C5: 111.3
C4-C5-O6: 107.4
N2-C7-C8: 122.5
N2-C7-C24: 122.9
C8-C7-C24: 114.7
C7-C8-C9: 121.3
C7-C8-C14: 121.9
C9-C8-C14: 116.9
C8-C9-C10: 113.6
C9-C10-N11: 110.3

C=C(CO/C=C\O)P(C)C:

bond: length (Å)
C1=C2: 1.338
C2-C3: 1.507
C3-O4: 1.425
O4-C5: 1.373
C5=C6: 1.332
C6-O7: 1.363
C2-P8: 1.830
P8-C9: 1.839
P8-C10: 1.833

angle: value (degrees)
C1-C2-C3: 119.2
C1-C2-P8: 124.5
C3-C2-P8: 115.8
C2-C3-O4: 113.2
C3-O4-C5: 114.2
O4-C5-C6: 118.4
C5-C6-O7: 123.3
C2-P8-C9: 101.7
C2-P8-C10: 101.4
C9-P8-C10: 98.4

CCO[C@H]1C[C@](F)(C=O)N1:

bond: length (Å)
C1-C2: 1.508
C2-O3: 1.420
O3-C4: 1.386
C4-C5: 1.530
C5-C6: 1.535
C6-F7: 1.381
C6-C8: 1.518
C8=O9: 1.205
C6-N10: 1.431
N10-C4: 1.478

angle: value (degrees)
C1-C2-O3: 108.2
C2-O3-C4: 112.1
O3-C4-C5: 113.2
O3-C4-N10: 115.4
C5-C4-N10: 89.4
C4-C5-C6: 85.6
C5-C6-F7: 115.3
C5-C6-C8: 115.1
C5-C6-N10: 90.9
F7-C6-C8: 105.6
F7-C6-N10: 114.4
C8-C6-N10: 115.6
C6-C8-O9: 122.5
C6-N10-C4: 91.4

C[C@H](O/N=C(/CC(=O)c1noc(C(F)(F)F)n1)[N+](=O)[O-])C(N)=O:

bond: length (Å)
C1-C2: 1.512
C2-O3: 1.437
O3-N4: 1.374
N4=C5: 1.270
C5-C6: 1.487
C6-C7: 1.513
C7=O8: 1.204
C7-C9: 1.493
C9:N10: 1.307
N10:O11: 1.386
O11:C12: 1.337
C12-C13: 1.509
C13-F14: 1.330
C13-F15: 1.328
C13-F16: 1.318
C12:N17: 1.286
C5-N18: 1.482
N18=O19: 1.216
N18-O20: 1.222
C2-C21: 1.525
C21-N22: 1.349
C21=O23: 1.216
N17:C9: 1.376

angle: value (degrees)
C1-C2-O3: 106.6
C1-C2-C21: 110.6
O3-C2-C21: 111.3
C2-O3-N4: 109.4
O3-N4-C5: 114.0
N4-C5-C6: 121.2
N4-C5-N18: 122.9
C6-C5-N18: 115.7
C5-C6-C7: 111.4
C6-C7-O8: 123.2
C6-C7-C9: 116.1
O8-C7-C9: 120.7
C7-C9-N10: 121.2
C7-C9-N17: 124.0

C1CC[C@H](C[C@]23CCCC[C@H]2CCCN3)NCNC1:

bond: length (Å)
C1-C2: 1.524
C2-C3: 1.524
C3-C4: 1.535
C4-C5: 1.535
C5-C6: 1.538
C6-C7: 1.538
C7-C8: 1.527
C8-C9: 1.524
C9-C10: 1.526
C10-C11: 1.532
C11-C12: 1.530
C12-C13: 1.521
C13-C14: 1.522
C14-N15: 1.455
C4-N16: 1.471
N16-C17: 1.444
C17-N18: 1.464
N18-C19: 1.463
C19-C1: 1.534
C11-C6: 1.551
N15-C6: 1.470

angle: value (degrees)
C2-C1-C19: 115.6
C1-C2-C3: 116.9
C2-C3-C4: 117.1
C3-C4-C5: 109.0
C3-C4-N16: 113.4
C5-C4-N16: 110.1
C4-C5-C6: 115.8
C5-C6-C7: 110.3
C5-C6-C11: 108.8
C5-C6-N15: 107.2
C7-C6-C11: 110.0
C7-C6-N15: 107.9
C11-C6-N15: 112.7
C6-C7-C8: 114.0